# Conformers (computed, gas phase, atoms numbered as in the SMILES, hydrogens last, ±0.1 kcal/mol)

## C[C@@H]1C[C@H](S)OC1=O

conformer	shape	ΔE (kcal/mol)
1	C3-C4-S5-H16 171°	0.00
2	C3-C4-S5-H16 -48°	0.43
3	C3-C4-S5-H16 -178°	0.49
4	C3-C4-S5-H16 70°	2.60
5	C3-C4-S5-H16 61°	2.77

## O=C(N[C@@]12CCCN[C@@H]1CCC2)c1ccccn1

conformer	shape	ΔE (kcal/mol)
1	O1-C2-N3-C4 5°; C2-N3-C4-C5 68°; O1-C2-C13-C14 3°; N3 on C4 axial; C12 on C4 equatorial; C10 on C9 axial	0.00
2	O1-C2-N3-C4 0°; C2-N3-C4-C5 -178°; O1-C2-C13-C14 -1°; N3 on C4 axial; C12 on C4 equatorial; C10 on C9 axial; hydrogen bond N3-H···N18 2.14 Å	0.93
3	O1-C2-N3-C4 3°; C2-N3-C4-C5 66°; O1-C2-C13-C14 2°; N3 on C4 axial; C12 on C4 equatorial; C10 on C9 axial	1.10
4	O1-C2-N3-C4 -5°; C2-N3-C4-C5 179°; O1-C2-C13-C14 -2°; N3 on C4 axial; C12 on C4 equatorial; C10 on C9 axial	1.72

## O=C(N[C@@]12CCCN[C@H]1CCC2)c1ccccn1

conformer	shape	ΔE (kcal/mol)
1	O1-C2-N3-C4 6°; C2-N3-C4-C5 67°; O1-C2-C13-C14 2°; N3 on C4 axial; C12 on C4 equatorial; C10 on C9 equatorial	0.00
2	O1-C2-N3-C4 4°; C2-N3-C4-C5 65°; O1-C2-C13-C14 2°	6.82
3	O1-C2-N3-C4 6°; C2-N3-C4-C5 65°; O1-C2-C13-C14 135°; N3 on C4 axial; C12 on C4 equatorial; C10 on C9 equatorial	7.69

## COc1c(/N=C\n2cnnc2Br)c(F)cc(C(N)=O)c1S(N)(=O)=O

conformer	shape	ΔE (kcal/mol)
1	C1-O2-C3-C4 -84°; C3-C4-N5-C6 -70°; N5-C6-N7-C8 -9°; C15-C16-C17-N18 59°; C16-C17-N18-H31 24°; hydrogen bond N22-H···O19 2.13 Å	0.00
2	C1-O2-C3-C4 81°; C3-C4-N5-C6 102°; N5-C6-N7-C8 -18°; C15-C16-C17-N18 -58°; C16-C17-N18-H31 -174°; hydrogen bond N22-H···O19 2.12 Å	0.34
3	C1-O2-C3-C4 -103°; C3-C4-N5-C6 -69°; N5-C6-N7-C8 -10°; C15-C16-C17-N18 -58°; C16-C17-N18-H31 -174°; hydrogen bond N22-H···O19 2.02 Å	0.83
4	C1-O2-C3-C4 76°; C3-C4-N5-C6 103°; N5-C6-N7-C8 -18°; C15-C16-C17-N18 131°; C16-C17-N18-H31 -1°; hydrogen bond N18-H···O24 2.23 Å	2.69